# Calculated effects of one substituent (isolated molecules, 298.15 K, ±0.5 kcal/mol)

## Bond dissociation enthalpy

substituent: molecule; product; bond dissociation enthalpy (kcal/mol)
dimethylamino: CN(C)c1cccc2cc(Cl)[nH]c12; CN(C)c1c[c]cc2cc(Cl)[nH]c12 + [H]; 111.5
methoxy: COc1cccc2cc(Cl)[nH]c12; COc1c[c]cc2cc(Cl)[nH]c12 + [H]; 112.8
isopropyl: CC(C)c1cccc2cc(Cl)[nH]c12; CC(C)c1c[c]cc2cc(Cl)[nH]c12 + [H]; 112.9
amino: Nc1cccc2cc(Cl)[nH]c12; Nc1c[c]cc2cc(Cl)[nH]c12 + [H]; 112.9
tert-butyl: CC(C)(C)c1cccc2cc(Cl)[nH]c12; CC(C)(C)c1c[c]cc2cc(Cl)[nH]c12 + [H]; 112.9
cyclopropyl: Clc1cc2cccc(C3CC3)c2[nH]1; Clc1cc2c[c]cc(C3CC3)c2[nH]1 + [H]; 112.9
ethyl: CCc1cccc2cc(Cl)[nH]c12; CCc1c[c]cc2cc(Cl)[nH]c12 + [H]; 113.0
methylthio: CSc1cccc2cc(Cl)[nH]c12; CSc1c[c]cc2cc(Cl)[nH]c12 + [H]; 113.0
benzyl: Clc1cc2cccc(Cc3ccccc3)c2[nH]1; Clc1cc2c[c]cc(Cc3ccccc3)c2[nH]1 + [H]; 113.0
aminomethyl: NCc1cccc2cc(Cl)[nH]c12; NCc1c[c]cc2cc(Cl)[nH]c12 + [H]; 113.0
hydroxy: Oc1cccc2cc(Cl)[nH]c12; Oc1c[c]cc2cc(Cl)[nH]c12 + [H]; 113.1
phenyl: Clc1cc2cccc(-c3ccccc3)c2[nH]1; Clc1cc2c[c]cc(-c3ccccc3)c2[nH]1 + [H]; 113.1
H: Clc1cc2ccccc2[nH]1; Clc1cc2c[c]ccc2[nH]1 + [H]; 113.1
hydroxymethyl: OCc1cccc2cc(Cl)[nH]c12; OCc1c[c]cc2cc(Cl)[nH]c12 + [H]; 113.1
mercapto: Sc1cccc2cc(Cl)[nH]c12; Sc1c[c]cc2cc(Cl)[nH]c12 + [H]; 113.1
vinyl: C=Cc1cccc2cc(Cl)[nH]c12; C=Cc1c[c]cc2cc(Cl)[nH]c12 + [H]; 113.2
bromo: Clc1cc2cccc(Br)c2[nH]1; Clc1cc2c[c]cc(Br)c2[nH]1 + [H]; 113.2
chloro: Clc1cc2cccc(Cl)c2[nH]1; Clc1cc2c[c]cc(Cl)c2[nH]1 + [H]; 113.3
ethynyl: C#Cc1cccc2cc(Cl)[nH]c12; C#Cc1c[c]cc2cc(Cl)[nH]c12 + [H]; 113.3
carbamoyl: NC(=O)c1cccc2cc(Cl)[nH]c12; NC(=O)c1c[c]cc2cc(Cl)[nH]c12 + [H]; 113.4
acetyl: CC(=O)c1cccc2cc(Cl)[nH]c12; CC(=O)c1c[c]cc2cc(Cl)[nH]c12 + [H]; 113.4
fluoro: Fc1cccc2cc(Cl)[nH]c12; Fc1c[c]cc2cc(Cl)[nH]c12 + [H]; 113.4
acetamido: CC(=O)Nc1cccc2cc(Cl)[nH]c12; CC(=O)Nc1c[c]cc2cc(Cl)[nH]c12 + [H]; 113.4
methoxycarbonyl: COC(=O)c1cccc2cc(Cl)[nH]c12; COC(=O)c1c[c]cc2cc(Cl)[nH]c12 + [H]; 113.4
acetoxy: CC(=O)Oc1cccc2cc(Cl)[nH]c12; CC(=O)Oc1c[c]cc2cc(Cl)[nH]c12 + [H]; 113.4
carboxy: O=C(O)c1cccc2cc(Cl)[nH]c12; O=C(O)c1c[c]cc2cc(Cl)[nH]c12 + [H]; 113.5
formyl: O=Cc1cccc2cc(Cl)[nH]c12; O=Cc1c[c]cc2cc(Cl)[nH]c12 + [H]; 113.5
methylsulfonyl: CS(=O)(=O)c1cccc2cc(Cl)[nH]c12; CS(=O)(=O)c1c[c]cc2cc(Cl)[nH]c12 + [H]; 113.7
cyano: N#Cc1cccc2cc(Cl)[nH]c12; N#Cc1c[c]cc2cc(Cl)[nH]c12 + [H]; 113.8
trifluoromethyl: FC(F)(F)c1cccc2cc(Cl)[nH]c12; FC(F)(F)c1c[c]cc2cc(Cl)[nH]c12 + [H]; 113.8
nitro: O=[N+]([O-])c1cccc2cc(Cl)[nH]c12; O=[N+]([O-])c1c[c]cc2cc(Cl)[nH]c12 + [H]; 113.9

vinyl: C=CCC(N)CCO; C=C[CH]C(N)CCO + [H]; 85.3
phenyl: NC(CCO)Cc1ccccc1; NC([CH]c1ccccc1)CCO + [H]; 89.2
ethynyl: C#CCC(N)CCO; C#C[CH]C(N)CCO + [H]; 89.5
acetyl: CC(=O)CC(N)CCO; CC(=O)[CH]C(N)CCO + [H]; 91.5
amino: NCC(N)CCO; N[CH]C(N)CCO + [H]; 92.3
formyl: NC(CC=O)CCO; NC([CH]C=O)CCO + [H]; 92.5
methylthio: CSCC(N)CCO; CS[CH]C(N)CCO + [H]; 92.5
dimethylamino: CN(C)CC(N)CCO; CN(C)[CH]C(N)CCO + [H]; 92.9
cyano: N#CCC(N)CCO; N#C[CH]C(N)CCO + [H]; 93.9
acetamido: CC(=O)NCC(N)CCO; CC(=O)N[CH]C(N)CCO + [H]; 94.0
carboxy: NC(CCO)CC(=O)O; NC([CH]C(=O)O)CCO + [H]; 94.8
methoxy: COCC(N)CCO; CO[CH]C(N)CCO + [H]; 95.0
hydroxy: NC(CO)CCO; NC([CH]O)CCO + [H]; 95.0
methoxycarbonyl: COC(=O)CC(N)CCO; COC(=O)[CH]C(N)CCO + [H]; 95.2
carbamoyl: NC(=O)CC(N)CCO; NC(=O)[CH]C(N)CCO + [H]; 95.2
mercapto: NC(CS)CCO; NC([CH]S)CCO + [H]; 95.2
nitro: NC(CCO)C[N+](=O)[O-]; NC([CH][N+](=O)[O-])CCO + [H]; 96.3
tert-butyl: CC(C)(C)CC(N)CCO; CC(C)(C)[CH]C(N)CCO + [H]; 97.3
ethyl: CCCC(N)CCO; CC[CH]C(N)CCO + [H]; 97.3
aminomethyl: NCCC(N)CCO; NC[CH]C(N)CCO + [H]; 97.8
cyclopropyl: NC(CCO)CC1CC1; NC([CH]C1CC1)CCO + [H]; 98.0
chloro: NC(CCl)CCO; NC([CH]Cl)CCO + [H]; 98.3
bromo: NC(CBr)CCO; NC([CH]Br)CCO + [H]; 98.6
methyl: CCC(N)CCO; C[CH]C(N)CCO + [H]; 99.1
isopropyl: CC(C)CC(N)CCO; CC(C)[CH]C(N)CCO + [H]; 99.2
benzyl: NC(CCO)CCc1ccccc1; NC([CH]Cc1ccccc1)CCO + [H]; 99.6
hydroxymethyl: NC(CCO)CCO; NC([CH]CO)CCO + [H]; 99.9
fluoro: NC(CF)CCO; NC([CH]F)CCO + [H]; 100.3
acetoxy: CC(=O)OCC(N)CCO; CC(=O)O[CH]C(N)CCO + [H]; 100.6
trifluoromethyl: NC(CCO)CC(F)(F)F; NC([CH]C(F)(F)F)CCO + [H]; 100.7
methylsulfonyl: CS(=O)(=O)CC(N)CCO; CS(=O)(=O)[CH]C(N)CCO + [H]; 100.8
H: CC(N)CCO; [CH2]C(N)CCO + [H]; 102.2

## Deprotonation enthalpy

substituent: molecule; product; deprotonation enthalpy (kcal/mol)
nitro: C#CCNc1cccc([N+](=O)[O-])c1; C#CC[N-]c1cccc([N+](=O)[O-])c1; 347.9
methylsulfonyl: C#CCNc1cccc(S(C)(=O)=O)c1; C#CC[N-]c1cccc(S(C)(=O)=O)c1; 348.0
cyano: C#CCNc1cccc(C#N)c1; C#CC[N-]c1cccc(C#N)c1; 348.4
formyl: C#CCNc1cccc(C=O)c1; C#CC[N-]c1cccc(C=O)c1; 351.1
trifluoromethyl: C#CCNc1cccc(C(F)(F)F)c1; C#CC[N-]c1cccc(C(F)(F)F)c1; 351.6
bromo: C#CCNc1cccc(Br)c1; C#CC[N-]c1cccc(Br)c1; 352.2
acetoxy: C#CCNc1cccc(OC(C)=O)c1; C#CC[N-]c1cccc(OC(C)=O)c1; 352.7
chloro: C#CCNc1cccc(Cl)c1; C#CC[N-]c1cccc(Cl)c1; 353.0
acetyl: C#CCNc1cccc(C(C)=O)c1; C#CC[N-]c1cccc(C(C)=O)c1; 353.0
carbamoyl: C#CCNc1cccc(C(N)=O)c1; C#CC[N-]c1cccc(C(N)=O)c1; 353.3
acetamido: C#CCNc1cccc(NC(C)=O)c1; C#CC[N-]c1cccc(NC(C)=O)c1; 353.4
carboxy: C#CCNc1cccc(C(=O)O)c1; C#CC[N-]c1cccc(C(=O)O)c1; 354.1
methoxycarbonyl: C#CCNc1cccc(C(=O)OC)c1; C#CC[N-]c1cccc(C(=O)OC)c1; 354.6
fluoro: C#CCNc1cccc(F)c1; C#CC[N-]c1cccc(F)c1; 354.6
ethynyl: C#CCNc1cccc(C#C)c1; C#CC[N-]c1cccc(C#C)c1; 355.0
mercapto: C#CCNc1cccc(S)c1; C#CC[N-]c1cccc(S)c1; 355.5
hydroxymethyl: C#CCNc1cccc(CO)c1; C#CC[N-]c1cccc(CO)c1; 355.6
methylthio: C#CCNc1cccc(SC)c1; C#CC[N-]c1cccc(SC)c1; 355.6
phenyl: C#CCNc1cccc(-c2ccccc2)c1; C#CC[N-]c1cccc(-c2ccccc2)c1; 357.1
aminomethyl: C#CCNc1cccc(CN)c1; C#CC[N-]c1cccc(CN)c1; 357.2
benzyl: C#CCNc1cccc(Cc2ccccc2)c1; C#CC[N-]c1cccc(Cc2ccccc2)c1; 357.7
vinyl: C#CCNc1cccc(C=C)c1; C#CC[N-]c1cccc(C=C)c1; 357.9
hydroxy: C#CCNc1cccc(O)c1; C#CC[N-]c1cccc(O)c1; 358.2
methoxy: C#CCNc1cccc(OC)c1; C#CC[N-]c1cccc(OC)c1; 358.6
isopropyl: C#CCNc1cccc(C(C)C)c1; C#CC[N-]c1cccc(C(C)C)c1; 359.2
cyclopropyl: C#CCNc1cccc(C2CC2)c1; C#CC[N-]c1cccc(C2CC2)c1; 359.5
H: C#CCNc1ccccc1; C#CC[N-]c1ccccc1; 359.7
tert-butyl: C#CCNc1cccc(C(C)(C)C)c1; C#CC[N-]c1cccc(C(C)(C)C)c1; 359.9
ethyl: C#CCNc1cccc(CC)c1; C#CC[N-]c1cccc(CC)c1; 360.4
amino: C#CCNc1cccc(N)c1; C#CC[N-]c1cccc(N)c1; 360.5
methyl: C#CCNc1cccc(C)c1; C#CC[N-]c1cccc(C)c1; 360.7
dimethylamino: C#CCNc1cccc(N(C)C)c1; C#CC[N-]c1cccc(N(C)C)c1; 361.0